Bond strengths, calculated (isolated molecules, 298.15 K, from a machine-learned potential, ±1.9 kJ/mol)

**OCCC1CSCO1**

bond: radicals formed | bond dissociation enthalpy (kJ/mol)
- C-O: hydroxyl radical, [OH] + [CH2]CC1CSCO1 | 400
- C-C: [CH2]O + [CH2]C1CSCO1 | 373
- C-C: [CH2]CO + [CH]1CSCO1 | 371
- O-H: [O]CCC1CSCO1 + hydrogen atom, [H] | 443
- C-H: O[CH]CC1CSCO1 + hydrogen atom, [H] | 392
- C-H: OC[CH]C1CSCO1 + hydrogen atom, [H] | 423
- C-H: OCC[C]1CSCO1 + hydrogen atom, [H] | 397
- C-H: OCCC1[CH]SCO1 + hydrogen atom, [H] | 387
- C-H: OCCC1CS[CH]O1 + hydrogen atom, [H] | 382

**CSC1CN1C(F)F**

- C-S: methyl radical, [CH3] + FC(F)N1CC1[S] | 310
- C-S: C[S] + FC(F)N1[CH]C1 | 334
- C-N: CSC1C[N]1 + F[CH]F | 375
- C-F: CSC1CN1[CH]F + fluorine atom, [F] | 505
- C-H: [CH2]SC1CN1C(F)F + hydrogen atom, [H] | 399
- C-H: CS[C]1CN1C(F)F + hydrogen atom, [H] | 420
- C-H: CSC1[CH]N1C(F)F + hydrogen atom, [H] | 445
- C-H: CSC1CN1[C](F)F + hydrogen atom, [H] | 422

**CC(=N)C(F)(F)F**

- C-C: methyl radical, [CH3] + N=[C]C(F)(F)F | 395
- C-C: C[C]=N + F[C](F)F | 390
- C-F: CC(=N)[C](F)F + fluorine atom, [F] | 496
- C-H: [CH2]C(=N)C(F)(F)F + hydrogen atom, [H] | 390
- N-H: CC(=[N])C(F)(F)F + hydrogen atom, [H] | 392

**CC(=NO)C1CO1**

- C-C: methyl radical, [CH3] + ON=[C]C1CO1 | 417
- N-O: CC(=[N])C1CO1 + hydroxyl radical, [OH] | 261
- C-C: C[C]=NO + [CH]1CO1 | 424
- C-H: [CH2]C(=NO)C1CO1 + hydrogen atom, [H] | 372
- O-H: CC(=N[O])C1CO1 + hydrogen atom, [H] | 356
- C-H: CC(=NO)[C]1CO1 + hydrogen atom, [H] | 396
- C-H: CC(=NO)C1[CH]O1 + hydrogen atom, [H] | 435